Vibrations (computed, isolated molecules, harmonic)

c1n[nH]nc1OC[C@@H]1CO[C@H]2CCc3[nH]nnc3C[C@@H]2C1, C13H18N6O2:

Frequencies (harmonic, cm-1): 18, 31, 46, 55, 74, 123, 142, 164, 215, 230, 264, 270, 288, 303, 329, 342, 365, 373, 427, 431, 457, 470, 499, 556, 570, 578, 633, 650, 698, 707, 711, 724, 728, 784, 807, 836, 873, 880, 907, 927, 967, 980, 994, 1009, 1017, 1024, 1045, 1060, 1074, 1082, 1086, 1125, 1134, 1145, 1156, 1163, 1165, 1191, 1197, 1205, 1218, 1234, 1249, 1260, 1266, 1284, 1292, 1309, 1320, 1323, 1338, 1348, 1354, 1365, 1381, 1390, 1396, 1406, 1412, 1414, 1416, 1428, 1437, 1480, 1489, 1490, 1494, 1496, 1508, 1519, 1534, 1596, 1648, 2926, 2958, 2992, 3009, 3029, 3031, 3047, 3050, 3061, 3081, 3082, 3090, 3094, 3100, 3111, 3291, 3661, 3697
Zero-point energy: 204.0 kcal/mol
Entropy at 298.15 K (vibrations below 60 cm^-1 counted as 60): 557.6 J/(mol K)
Rotational constants (GHz): 0.636, 0.137, 0.123

c1n[nH]nc1OC[C@@H]1CO[C@H]2CCc3[nH]nnc3C[C@H]2C1, C13H18N6O2:

Frequencies (harmonic, cm-1): 24, 32, 44, 68, 88, 104, 133, 148, 202, 233, 246, 250, 291, 310, 336, 348, 370, 408, 417, 430, 443, 469, 514, 537, 577, 639, 646, 671, 699, 717, 723, 733, 778, 795, 818, 834, 866, 887, 908, 918, 937, 950, 979, 990, 1014, 1018, 1027, 1060, 1068, 1079, 1085, 1121, 1136, 1142, 1155, 1162, 1166, 1192, 1196, 1202, 1223, 1235, 1250, 1262, 1267, 1269, 1288, 1301, 1320, 1333, 1347, 1354, 1378, 1380, 1383, 1386, 1391, 1404, 1411, 1413, 1423, 1430, 1442, 1478, 1483, 1491, 1494, 1506, 1515, 1523, 1535, 1597, 1648, 2943, 2964, 3011, 3028, 3034, 3041, 3046, 3048, 3057, 3070, 3083, 3087, 3095, 3096, 3127, 3290, 3661, 3697
Zero-point energy: 204.2 kcal/mol
Entropy at 298.15 K (vibrations below 60 cm^-1 counted as 60): 557.0 J/(mol K)
Rotational constants (GHz): 1.032, 0.111, 0.107

COC(CCl)(CC(N)=O)OC, C6H12ClNO3:

Frequencies (harmonic, cm-1): 43, 84, 100, 110, 140, 158, 182, 200, 229, 266, 312, 326, 365, 386, 413, 423, 523, 573, 607, 641, 698, 790, 802, 861, 898, 933, 1031, 1069, 1104, 1125, 1152, 1170, 1185, 1188, 1227, 1234, 1264, 1292, 1312, 1367, 1398, 1465, 1471, 1479, 1488, 1507, 1512, 1525, 1529, 1626, 1760, 3037, 3038, 3066, 3110, 3114, 3117, 3137, 3150, 3153, 3175, 3580, 3721
Zero-point energy: 118.6 kcal/mol
Entropy at 298.15 K (vibrations below 60 cm^-1 counted as 60): 464.5 J/(mol K)
Rotational constants (GHz): 1.290, 0.680, 0.598

O=C(O[C@@H]1C[C@@H]2S[C@@H]3CCO[C@H]3C[C@H]2NCN1)[C@H](O)c1nnno1, C13H19N5O5S:

Frequencies (harmonic, cm-1): 3, 16, 17, 38, 64, 65, 76, 98, 111, 141, 158, 186, 195, 202, 214, 267, 293, 308, 321, 340, 346, 357, 361, 383, 405, 415, 455, 458, 467, 530, 582, 602, 609, 614, 648, 683, 687, 695, 732, 751, 792, 806, 820, 836, 855, 865, 905, 923, 945, 949, 959, 967, 974, 994, 1019, 1041, 1049, 1050, 1072, 1091, 1094, 1105, 1116, 1131, 1147, 1151, 1170, 1185, 1196, 1213, 1224, 1231, 1245, 1255, 1260, 1273, 1289, 1290, 1296, 1315, 1326, 1338, 1341, 1354, 1361, 1368, 1379, 1393, 1402, 1416, 1420, 1430, 1436, 1448, 1454, 1483, 1494, 1499, 1504, 1514, 1533, 1539, 1586, 1795, 2932, 2968, 3009, 3030, 3037, 3040, 3046, 3054, 3069, 3082, 3088, 3092, 3108, 3108, 3110, 3134, 3534, 3620, 3725
Zero-point energy: 216.7 kcal/mol
Entropy at 298.15 K (vibrations below 60 cm^-1 counted as 60): 643.4 J/(mol K)
Rotational constants (GHz): 0.550, 0.088, 0.086

O=C(O[C@@H]1C[C@H]2S[C@@H]3CCO[C@H]3C[C@H]2NCN1)[C@@H](O)c1nnno1, C13H19N5O5S:

Frequencies (harmonic, cm-1): 13, 24, 32, 43, 62, 66, 86, 92, 106, 144, 168, 194, 204, 217, 249, 262, 276, 310, 317, 331, 350, 365, 384, 399, 411, 430, 469, 478, 508, 562, 589, 591, 600, 664, 675, 688, 692, 694, 742, 756, 766, 800, 811, 826, 842, 866, 881, 898, 936, 950, 960, 973, 975, 984, 1000, 1017, 1036, 1042, 1055, 1073, 1079, 1109, 1112, 1138, 1150, 1167, 1182, 1194, 1201, 1206, 1224, 1236, 1251, 1255, 1265, 1279, 1284, 1297, 1312, 1314, 1335, 1341, 1342, 1357, 1363, 1369, 1379, 1385, 1394, 1397, 1409, 1435, 1437, 1446, 1450, 1480, 1502, 1504, 1514, 1523, 1526, 1534, 1597, 1778, 2971, 3019, 3020, 3030, 3037, 3047, 3062, 3068, 3069, 3078, 3091, 3094, 3104, 3114, 3119, 3133, 3536, 3575, 3719
Zero-point energy: 217.1 kcal/mol
Entropy at 298.15 K (vibrations below 60 cm^-1 counted as 60): 638.2 J/(mol K)
Rotational constants (GHz): 0.391, 0.125, 0.101

COc1ccc(-c2ccc(C(=O)O)cc2)cc1, C14H12O3:

Frequencies (harmonic, cm-1): 37, 48, 62, 77, 99, 138, 185, 215, 229, 264, 277, 354, 412, 415, 423, 426, 489, 508, 521, 552, 597, 601, 639, 650, 685, 719, 738, 787, 788, 825, 828, 846, 860, 881, 956, 980, 988, 1002, 1020, 1036, 1045, 1085, 1112, 1130, 1132, 1183, 1195, 1198, 1213, 1225, 1284, 1305, 1318, 1332, 1342, 1344, 1391, 1429, 1457, 1480, 1507, 1517, 1539, 1569, 1608, 1629, 1660, 1663, 1796, 3023, 3092, 3160, 3183, 3184, 3190, 3191, 3208, 3211, 3220, 3221, 3784
Zero-point energy: 143.7 kcal/mol
Entropy at 298.15 K (vibrations below 60 cm^-1 counted as 60): 504.4 J/(mol K)
Rotational constants (GHz): 2.152, 0.164, 0.155